Tautomers, calculated (isolated molecules, 298.15 K, ±3 kJ/mol)

tautomer A: tautomer B; ΔH (A to B) (kJ/mol); ΔG (A to B) (kJ/mol)
COC(=O)C1CCC(=CO)C(S)C1: COC(=O)C1CCC(C=O)C(S)C1; -34.7; -33.0
COC(O)=C1CCC(C=O)C(S)C1: COC(=O)C1CCC(C=O)C(S)C1; -116.6; -114.7
COC(O)=C1CCC(=CO)C(S)C1: COC(=O)C1CCC(C=O)C(S)C1; -148.5; -145.2
COC(O)=C1CCC(CO)C(CN)C1: COC(=O)C1CCC(CO)C(CN)C1; -127.9; -119.8
COC(O)=C1CCC(CO)C(CO)C1: COC(=O)C1CCC(CO)C(CO)C1; -116.6; -115.2
COC(O)=C1CCC(Cl)C(SC)C1: COC(=O)C1CCC(Cl)C(SC)C1; -114.1; -111.9
COC(O)=C1CCC(OC(C)=O)C(Cl)C1: COC(=O)C1CCC(OC(C)=O)C(Cl)C1; -116.5; -114.4
C=C(O)OC1CCC(=C(O)OC)CC1Cl: COC(=O)C1CCC(OC(C)=O)C(Cl)C1; -224.7; -226.1
C=C(O)OC1CCC(C(=O)OC)CC1Cl: COC(=O)C1CCC(OC(C)=O)C(Cl)C1; -112.5; -115.2